# Deprotonation enthalpies, computed (isolated molecules, 298.15 K, from a machine-learned potential, ±0.5 kcal/mol)

## CC(=O)C1CCCN1

ion formed: atom; deprotonation enthalpy (kcal/mol)
[CH2-]C(=O)C1CCCN1: C; 362.5
CC(=O)[C-]1CCCN1: C; 368.3
CC(=O)C1CCC[N-]1: N; 379.9

## CC(=O)C1CCCN1C

[CH2-]C(=O)C1CCCN1C: C; 366.1
CC(=O)[C-]1CCCN1C: C; 369.1

## CC(=O)C1CCCNC1

[CH2-]C(=O)C1CCCNC1: C; 365.0
CC(=O)[C-]1CCCNC1: C; 365.9
CC(=O)C1CCC[N-]C1: N; 383.0

## CC(=O)C1CCCOC1

[CH2-]C(=O)C1CCCOC1: C; 362.4

## CC(=O)C1CCNC1(F)C(C)(C)C

[CH2-]C(=O)C1CCNC1(F)C(C)(C)C: C; 357.6
CC(=O)[C-]1CCNC1(F)C(C)(C)C: C; 359.0

## CC(=O)C1CCNC2CCCCSC2C1

[CH2-]C(=O)C1CCNC2CCCCSC2C1: C; 363.5
CC(=O)[C-]1CCNC2CCCCSC2C1: C; 366.2
CC(=O)C1CC[N-]C2CCCCSC2C1: N; 375.9

## CC(=O)C1CCNCN1

[CH2-]C(=O)C1CCNCN1: C; 361.5
CC(=O)[C-]1CCNCN1: C; 363.8
CC(=O)C1CCNC[N-]1: N; 374.1
CC(=O)C1CC[N-]CN1: N; 380.0

## CC(=O)C1CCNN1

[CH2-]C(=O)C1CCNN1: C; 359.8
CC(=O)[C-]1CCNN1: C; 365.3
CC(=O)C1CCN[N-]1: N; 378.8
CC(=O)C1CC[N-]N1: N; 379.3